Calculated positions (Å) and forces (eV/Å, ±0.009), one bond to hydrogen stretched or pressed. Atoms in the order of the SMILES, hydrogens last

| molecule | bond | relaxed length (Å) | length (Å) | force on H, away from its neighbour (eV/Å) | energy above the relaxed shape (eV) |
| --- | --- | --- | --- | --- | --- |
| NC(=O)COc1ccccc1 | C9–H18 | 1.081 | 1.297 | -4.210 | 0.558 |

NC(=O)COc1ccccc1:

atom x y z Fx Fy Fz
N1 1.601 0.628 2.127 0.007 -0.018 -0.014
C2 1.165 -0.644 2.260 0.009 0.030 0.006
O3 0.759 -1.126 3.298 -0.009 -0.008 0.014
C4 1.270 -1.493 1.001 -0.008 -0.020 -0.006
O5 1.356 -0.749 -0.197 0.002 0.019 -0.021
C6 0.193 -0.202 -0.676 -0.013 -0.013 0.032
C7 0.291 0.411 -1.923 -0.024 -0.010 0.024
C8 -0.827 1.006 -2.489 -0.142 0.104 -0.110
C9 -2.047 0.994 -1.816 -3.029 1.621 -1.555
C10 -2.134 0.382 -0.575 -0.247 0.098 -0.057
C11 -1.019 -0.218 0.008 0.072 0.001 -0.046
H12 1.521 1.247 2.912 -0.002 0.001 -0.001
H13 1.848 0.986 1.224 -0.003 0.003 0.010
H14 0.433 -2.190 0.989 -0.004 -0.001 0.003
H15 2.194 -2.064 1.064 0.008 -0.004 0.002
H16 1.244 0.404 -2.432 -0.013 0.007 -0.005
H17 -0.744 1.476 -3.457 0.007 0.003 -0.012
H18 -3.091 1.551 -2.346 3.388 -1.811 1.722
H19 -3.073 0.370 -0.042 0.013 -0.007 0.006
H20 -1.112 -0.675 0.982 -0.012 0.005 0.003